## Heats of reaction, calculated (isolated molecules, 298.15 K, ±0.9 kcal/mol)

| reaction | ΔH (kcal/mol) |
| --- | --- |
| Clc1ccc(-c2ncccc2C2CCC2)cc1 + chlorine (ClCl) → Clc1ccc(-c2nc(Cl)ccc2C2CCC2)cc1 + hydrogen chloride (Cl) | -30.9 |
| Clc1ccc(-c2ncccc2C2CCC2)cc1 + hydrogen ([H][H]) → CCC(C)c1cccnc1-c1ccc(Cl)cc1 | -34.8 |
| Clc1ccc(-c2ncccc2C2CCC2)cc1 + nitric acid (O[N+](=O)[O-]) → O=[N+]([O-])c1ccnc(-c2ccc(Cl)cc2)c1C1CCC1 + water (O) | -25.4 |
| Clc1ccc(-c2ncccc2C2CCC2)cc1 + hydrogen ([H][H]) → CCCCc1cccnc1-c1ccc(Cl)cc1 | -33.8 |
| Clc1ccc(-c2ncccc2C2CCC2)cc1 + chlorine (ClCl) → Clc1ccc(-c2ncccc2C2CC(Cl)C2)cc1 + hydrogen chloride (Cl) | -31.8 |
| Clc1ccc(-c2ncccc2C2CCC2)cc1 + nitric acid (O[N+](=O)[O-]) → O=[N+]([O-])c1ccc(C2CCC2)c(-c2ccc(Cl)cc2)n1 + water (O) | -29.4 |
| Clc1ccc(-c2ncccc2C2CCC2)cc1 + chlorine (ClCl) → Clc1ccc(-c2ncccc2C2CCC2)c(Cl)c1 + hydrogen chloride (Cl) | -28.4 |
| Clc1ccc(-c2ncccc2C2CCC2)cc1 + chlorine (ClCl) → Clc1ccc(-c2ncccc2C2(Cl)CCC2)cc1 + hydrogen chloride (Cl) | -31.1 |
| 3-chloropyridine (Clc1cccnc1) + nitric acid (O[N+](=O)[O-]) → O=[N+]([O-])c1cncc(Cl)c1 + water (O) | -26.8 |
| 3-chloropyridine (Clc1cccnc1) + chlorine (ClCl) → Clc1ccncc1Cl + hydrogen chloride (Cl) | -27.3 |
| 3-chloropyridine (Clc1cccnc1) + chlorine (ClCl) → Clc1cncc(Cl)c1 + hydrogen chloride (Cl) | -27.8 |
| 3-chloropyridine (Clc1cccnc1) + nitric acid (O[N+](=O)[O-]) → O=[N+]([O-])c1ccc(Cl)cn1 + water (O) | -27.6 |
| Clc1cccnc1Br + hydrogen chloride (Cl) → Clc1cccnc1Cl + hydrogen bromide (Br) | 0.5 |
| Clc1cccnc1Br + nitric acid (O[N+](=O)[O-]) → O=[N+]([O-])c1cnc(Br)c(Cl)c1 + water (O) | -26.1 |
| Clc1cccnc1Br + chlorine (ClCl) → Clc1ccc(Cl)c(Br)n1 + hydrogen chloride (Cl) | -29.3 |
| Clc1cccnc1Br + chlorine (ClCl) → Clc1ccnc(Br)c1Cl + hydrogen chloride (Cl) | -26.8 |
| Clc1cccnc1Br + nitric acid (O[N+](=O)[O-]) → O=[N+]([O-])c1ccnc(Br)c1Cl + water (O) | -20.4 |
| Clc1ncccc1-c1ccccc1 + chlorine (ClCl) → Clc1ccc(-c2cccnc2Cl)cc1 + hydrogen chloride (Cl) | -29.2 |
| Clc1ncccc1-c1ccccc1 + nitric acid (O[N+](=O)[O-]) → O=[N+]([O-])c1ccc(-c2cccnc2Cl)cc1 + water (O) | -30.1 |
| Clc1ncccc1-c1ccccc1 + chlorine (ClCl) → Clc1ccccc1-c1cccnc1Cl + hydrogen chloride (Cl) | -28.8 |
| Clc1ncccc1-c1ccccc1 + nitric acid (O[N+](=O)[O-]) → O=[N+]([O-])c1cccc(-c2cccnc2Cl)c1 + water (O) | -30.1 |
| FC(F)(F)Oc1cccnc1OC(F)(F)F + nitric acid (O[N+](=O)[O-]) → O=[N+]([O-])c1ccnc(OC(F)(F)F)c1OC(F)(F)F + water (O) | -19.4 |
| FC(F)(F)Oc1cccnc1OC(F)(F)F + nitric acid (O[N+](=O)[O-]) → O=[N+]([O-])c1ccc(OC(F)(F)F)c(OC(F)(F)F)n1 + water (O) | -25.6 |
| FC(F)(F)Oc1cccnc1OC(F)(F)F + chlorine (ClCl) → FC(F)(F)Oc1cc(Cl)cnc1OC(F)(F)F + hydrogen chloride (Cl) | -26.6 |
| FC(F)(F)Oc1cccnc1OC(F)(F)F + chlorine (ClCl) → FC(F)(F)Oc1nccc(Cl)c1OC(F)(F)F + hydrogen chloride (Cl) | -25.6 |
| 3-(4-(trifluoromethyl)phenyl)pyridine (FC(F)(F)c1ccc(-c2cccnc2)cc1) + chlorine (ClCl) → FC(F)(F)c1ccc(-c2cccnc2Cl)cc1 + hydrogen chloride (Cl) | -29.0 |
| 3-(4-(trifluoromethyl)phenyl)pyridine (FC(F)(F)c1ccc(-c2cccnc2)cc1) + nitric acid (O[N+](=O)[O-]) → O=[N+]([O-])c1ccc(-c2ccc(C(F)(F)F)cc2)cn1 + water (O) | -28.2 |
| 3-(4-(trifluoromethyl)phenyl)pyridine (FC(F)(F)c1ccc(-c2cccnc2)cc1) + methane (C) → 3-(4-methylphenyl)pyridine (Cc1ccc(-c2cccnc2)cc1) + fluoroform (FC(F)F) | 5.0 |
| 3-(4-(trifluoromethyl)phenyl)pyridine (FC(F)(F)c1ccc(-c2cccnc2)cc1) + chlorine (ClCl) → FC(F)(F)c1ccc(-c2ccc(Cl)nc2)cc1 + hydrogen chloride (Cl) | -30.5 |
| 3-(4-(trifluoromethyl)phenyl)pyridine (FC(F)(F)c1ccc(-c2cccnc2)cc1) + nitric acid (O[N+](=O)[O-]) → O=[N+]([O-])c1cncc(-c2ccc(C(F)(F)F)cc2)c1 + water (O) | -27.7 |
| 3-trifluoromethylpyridine (FC(F)(F)c1cccnc1) + nitric acid (O[N+](=O)[O-]) → O=[N+]([O-])c1ccncc1C(F)(F)F + water (O) | -20.3 |
| 3-trifluoromethylpyridine (FC(F)(F)c1cccnc1) + chlorine (ClCl) → FC(F)(F)c1ccc(Cl)nc1 + hydrogen chloride (Cl) | -30.0 |
| 3-trifluoromethylpyridine (FC(F)(F)c1cccnc1) + methane (C) → 3-methylpyridine (Cc1cccnc1) + fluoroform (FC(F)F) | 3.9 |
| 3-trifluoromethylpyridine (FC(F)(F)c1cccnc1) + nitric acid (O[N+](=O)[O-]) → O=[N+]([O-])c1ccc(C(F)(F)F)cn1 + water (O) | -26.7 |
| 3-trifluoromethylpyridine (FC(F)(F)c1cccnc1) + chlorine (ClCl) → FC(F)(F)c1cncc(Cl)c1 + hydrogen chloride (Cl) | -27.5 |
| FC(F)(F)c1cccnc1-c1cccs1 + nitric acid (O[N+](=O)[O-]) → O=[N+]([O-])c1cnc(-c2cccs2)c(C(F)(F)F)c1 + water (O) | -27.1 |
| FC(F)(F)c1cccnc1-c1cccs1 + methane (C) → Cc1cccnc1-c1cccs1 + fluoroform (FC(F)F) | 2.3 |
| FC(F)(F)c1cccnc1-c1cccs1 + chlorine (ClCl) → FC(F)(F)c1cccnc1-c1sccc1Cl + hydrogen chloride (Cl) | -25.5 |
| FC(F)(F)c1cccnc1-c1cccs1 + nitric acid (O[N+](=O)[O-]) → O=[N+]([O-])c1ccsc1-c1ncccc1C(F)(F)F + water (O) | -26.2 |
| FC(F)(F)c1cccnc1-c1cccs1 + chlorine (ClCl) → FC(F)(F)c1cc(Cl)cnc1-c1cccs1 + hydrogen chloride (Cl) | -27.6 |